Relaxed molecules: calculated positions (Å); atoms in the order of the SMILES, hydrogens last

**COC(=O)/C(=C/C=O)C1CC1**

21
COC(=O)/C(=C/C=O)C1CC1
C 1.233 2.064 -2.607
O 0.958 0.862 -1.878
C 0.524 1.065 -0.627
O 0.356 2.159 -0.148
C 0.289 -0.205 0.132
C 0.764 -1.366 -0.351
C 0.737 -2.646 0.379
O 1.130 -3.677 -0.124
C -0.425 -0.019 1.421
C -1.855 0.446 1.389
C -1.531 -0.941 1.856
H 0.335 2.670 -2.685
H 1.566 1.738 -3.585
H 2.008 2.638 -2.106
H 1.243 -1.397 -1.319
H 0.372 -2.628 1.414
H 0.176 0.424 2.204
H -2.318 0.544 0.417
H -2.154 1.186 2.113
H -1.797 -1.755 1.199
H -1.613 -1.162 2.909

**O=C([SiH3])C(=O)Cl**

9
O=C([SiH3])C(=O)Cl
O 0.029 0.389 -1.898
C -0.053 0.269 -0.701
Si 0.601 -1.245 0.294
C -0.716 1.369 0.157
O -0.792 1.265 1.340
Cl -1.328 2.742 -0.734
H -0.542 -1.880 0.966
H 1.591 -0.769 1.273
H 1.210 -2.142 -0.698

**c1cncc([C@H]2CO2)c1**

16
c1cncc([C@H]2CO2)c1
C -0.231 0.897 -1.922
C -1.231 0.002 -2.291
N -1.761 -0.896 -1.459
C -1.282 -0.924 -0.214
C -0.270 -0.089 0.252
C 0.225 -0.221 1.643
C 1.660 -0.291 1.936
O 0.920 0.904 2.182
C 0.260 0.850 -0.627
H 0.145 1.612 -2.637
H -1.631 0.012 -3.297
H -1.732 -1.650 0.453
H -0.455 -0.698 2.340
H 2.355 -0.234 1.107
H 2.002 -0.811 2.821
H 1.025 1.535 -0.287

**C#CCN(F)C(=O)O**

12
C#CCN(F)C(=O)O
C 2.412 -0.693 -0.089
C 1.554 0.149 -0.104
C 0.493 1.157 -0.116
N -0.766 0.688 0.447
F -0.550 0.345 1.784
C -1.398 -0.347 -0.249
O -1.394 -0.390 -1.451
O -2.055 -1.176 0.559
H 3.172 -1.435 -0.078
H 0.263 1.460 -1.134
H 0.784 2.036 0.453
H -2.514 -1.794 -0.022